Computed vibrations (gas phase, harmonic)

**C#CCC(=O)N[C@H]1C[C@H](C(=O)O)[C@@H](Cl)C[C@H]1C(C)(C)C, C15H22ClNO3**

Harmonic vibrations (cm^-1): 13, 27, 35, 45, 57, 63, 76, 112, 126, 142, 174, 196, 217, 228, 237, 250, 263, 291, 298, 314, 328, 333, 366, 377, 388, 411, 445, 466, 471, 493, 503, 515, 578, 616, 627, 648, 648, 657, 673, 696, 756, 772, 797, 831, 909, 934, 941, 947, 951, 952, 958, 960, 980, 1001, 1020, 1048, 1056, 1057, 1092, 1114, 1130, 1162, 1168, 1204, 1211, 1230, 1245, 1260, 1267, 1271, 1282, 1288, 1311, 1317, 1329, 1344, 1364, 1372, 1379, 1394, 1403, 1404, 1412, 1433, 1441, 1456, 1489, 1492, 1494, 1497, 1505, 1516, 1519, 1528, 1561, 1744, 1815, 2174, 2999, 3024, 3029, 3036, 3040, 3045, 3068, 3076, 3095, 3098, 3101, 3102, 3105, 3106, 3108, 3111, 3112, 3114, 3126, 3457, 3618, 3763
Zero-point energy: 928.5 kJ/mol
Entropy at 298.15 K (vibrations below 60 cm^-1 counted as 60): 635.9 J/(mol K)
Rotational constants (GHz): 0.347, 0.240, 0.196

**C#CCC(=O)N[C@H]1C[C@H](C(=O)O)[C@@H](Cl)C[C@@H]1C(C)(C)C, C15H22ClNO3**

Harmonic vibrations (cm^-1): 18, 24, 31, 40, 64, 74, 82, 99, 116, 139, 169, 197, 216, 226, 240, 260, 267, 280, 298, 313, 320, 345, 351, 375, 400, 413, 451, 463, 496, 510, 531, 540, 593, 602, 627, 646, 648, 661, 672, 698, 738, 753, 791, 830, 902, 937, 945, 952, 952, 956, 957, 964, 970, 982, 1010, 1043, 1049, 1053, 1107, 1114, 1137, 1148, 1178, 1208, 1214, 1231, 1246, 1259, 1264, 1270, 1283, 1293, 1311, 1312, 1332, 1342, 1358, 1364, 1382, 1402, 1405, 1406, 1415, 1424, 1435, 1457, 1482, 1490, 1491, 1496, 1506, 1516, 1518, 1525, 1557, 1736, 1808, 2178, 3025, 3027, 3028, 3034, 3040, 3046, 3068, 3088, 3098, 3101, 3103, 3105, 3105, 3110, 3112, 3114, 3116, 3117, 3136, 3462, 3582, 3768
Zero-point energy: 928.7 kJ/mol
Entropy at 298.15 K (vibrations below 60 cm^-1 counted as 60): 634.3 J/(mol K)
Rotational constants (GHz): 0.299, 0.281, 0.211

**CN(C)[C@](N)(C#N)CF, C5H10FN3**

Harmonic vibrations (cm^-1): 88, 107, 141, 178, 212, 228, 265, 269, 330, 348, 399, 420, 449, 485, 598, 632, 716, 860, 897, 971, 1055, 1068, 1083, 1124, 1151, 1194, 1213, 1267, 1278, 1311, 1351, 1409, 1445, 1475, 1500, 1508, 1511, 1521, 1528, 1644, 2278, 2979, 2989, 3069, 3104, 3107, 3139, 3149, 3173, 3499, 3596
Zero-point energy: 414.6 kJ/mol
Entropy at 298.15 K (vibrations below 60 cm^-1 counted as 60): 404.9 J/(mol K)
Rotational constants (GHz): 2.076, 1.345, 1.216

**O=CC1CCN(Br)CC1, C6H10BrNO**

Harmonic vibrations (cm^-1): 56, 102, 186, 193, 227, 330, 344, 390, 407, 481, 530, 601, 705, 787, 806, 864, 928, 940, 962, 990, 1035, 1079, 1114, 1144, 1177, 1190, 1271, 1279, 1294, 1319, 1344, 1367, 1375, 1394, 1404, 1425, 1475, 1482, 1485, 1498, 1779, 2905, 2979, 3018, 3024, 3040, 3058, 3089, 3105, 3115, 3117
Zero-point energy: 414.0 kJ/mol
Entropy at 298.15 K (vibrations below 60 cm^-1 counted as 60): 394.6 J/(mol K)
Rotational constants (GHz): 2.176, 0.642, 0.613

**COCCSSCOC(C)=O, C6H12O3S2**

Harmonic vibrations (cm^-1): 39, 54, 68, 80, 89, 104, 134, 149, 174, 224, 238, 286, 314, 335, 356, 471, 499, 526, 594, 639, 668, 737, 816, 854, 971, 984, 1013, 1015, 1064, 1072, 1078, 1168, 1186, 1200, 1245, 1251, 1281, 1288, 1320, 1341, 1409, 1424, 1438, 1476, 1480, 1482, 1487, 1501, 1510, 1521, 1801, 2970, 3004, 3030, 3054, 3066, 3076, 3082, 3120, 3137, 3143, 3179, 3182
Zero-point energy: 481.5 kJ/mol
Entropy at 298.15 K (vibrations below 60 cm^-1 counted as 60): 497.0 J/(mol K)
Rotational constants (GHz): 0.918, 0.695, 0.532

**Cn1ncnc1C(=O)N(CN)c1ccc(C(C)(C)C)nc1, C14H20N6O**

Harmonic vibrations (cm^-1): 22, 29, 34, 42, 51, 59, 91, 105, 126, 149, 197, 212, 218, 233, 245, 272, 280, 304, 325, 327, 355, 359, 374, 407, 414, 427, 445, 461, 482, 526, 556, 576, 646, 655, 672, 686, 721, 748, 790, 794, 823, 855, 866, 872, 903, 929, 950, 953, 958, 965, 982, 993, 1037, 1047, 1050, 1053, 1097, 1150, 1156, 1161, 1162, 1176, 1206, 1234, 1246, 1248, 1273, 1284, 1311, 1319, 1321, 1331, 1391, 1393, 1398, 1408, 1415, 1420, 1426, 1450, 1460, 1484, 1492, 1496, 1497, 1503, 1506, 1512, 1513, 1516, 1524, 1534, 1558, 1615, 1644, 1656, 1704, 3028, 3029, 3033, 3076, 3092, 3101, 3103, 3106, 3111, 3130, 3134, 3157, 3161, 3171, 3186, 3201, 3222, 3274, 3506, 3604
Zero-point energy: 898.8 kJ/mol
Entropy at 298.15 K (vibrations below 60 cm^-1 counted as 60): 622.1 J/(mol K)
Rotational constants (GHz): 0.828, 0.137, 0.128